## Bond strengths, computed (gas phase, 298.15 K, machine-learned potential, ±0.02 eV)

### CC(=O)c1ccc(C#N)nc1

| bond | radicals formed | bond dissociation enthalpy (eV) |
| --- | --- | --- |
| C-C | CC(=O)c1cc[c]nc1 + [C]#N | 5.437 |
| C-H | CC(=O)c1c[c]c(C#N)nc1 + hydrogen atom, [H] | 4.973 |
| C-H | CC(=O)c1[c]cc(C#N)nc1 + hydrogen atom, [H] | 4.887 |
| C-H | CC(=O)c1[c]nc(C#N)cc1 + hydrogen atom, [H] | 4.649 |
| C-C | acetyl radical, C[C]=O + N#Cc1cc[c]cn1 | 4.238 |
| C-H | [CH2]C(=O)c1ccc(C#N)nc1 + hydrogen atom, [H] | 4.186 |
| C-C | methyl radical, [CH3] + N#Cc1ccc([C]=O)cn1 | 3.758 |

### Nc1cc(CO)ccn1

| bond | radicals formed | bond dissociation enthalpy (eV) |
| --- | --- | --- |
| C-H | Nc1cc(CO)[c]cn1 + hydrogen atom, [H] | 4.965 |
| C-H | Nc1[c]c(CO)ccn1 + hydrogen atom, [H] | 4.898 |
| C-H | Nc1cc(CO)c[c]n1 + hydrogen atom, [H] | 4.666 |
| C-N | amino radical, [NH2] + OCc1c[c]ncc1 | 4.558 |
| O-H | Nc1cc(C[O])ccn1 + hydrogen atom, [H] | 4.534 |
| C-C | Nc1c[c]ccn1 + [CH2]O | 4.282 |
| N-H | [NH]c1cc(CO)ccn1 + hydrogen atom, [H] | 4.121 |
| C-H | Nc1cc([CH]O)ccn1 + hydrogen atom, [H] | 3.607 |
| C-O | [CH2]c1ccnc(N)c1 + hydroxyl radical, [OH] | 3.572 |

### O=Cc1cc2cccc([N+](=O)[O-])c2[nH]1

| bond | radicals formed | bond dissociation enthalpy (eV) |
| --- | --- | --- |
| C-H | O=Cc1[c]c2cccc([N+](=O)[O-])c2[nH]1 + hydrogen atom, [H] | 5.236 |
| C-H | O=Cc1cc2cc[c]c([N+](=O)[O-])c2[nH]1 + hydrogen atom, [H] | 5.021 |
| C-H | O=Cc1cc2c[c]cc([N+](=O)[O-])c2[nH]1 + hydrogen atom, [H] | 4.948 |
| C-H | O=Cc1cc2[c]ccc([N+](=O)[O-])c2[nH]1 + hydrogen atom, [H] | 4.936 |
| C-C | formyl radical, [CH]=O + O=[N+]([O-])c1cccc2c[c][nH]c12 | 4.647 |
| N-H | O=CC1=Cc2cccc([N+](=O)[O-])c2[N]1 + hydrogen atom, [H] | 4.536 |
| C-H | O=[C]c1cc2cccc([N+](=O)[O-])c2[nH]1 + hydrogen atom, [H] | 4.010 |
| C-N | O=Cc1cc2ccc[c]c2[nH]1 + O=[N+][O-] | 3.299 |